# Computed reaction enthalpies from bond strengths (isolated molecules, 298.15 K, bond dissociation enthalpies in kJ/mol, ±2 kJ/mol)

CC1([N+](=O)[O-])OCCO1 + N (ammonia) → N[N+](=O)[O-] + CC1OCCO1
Broken: N-C in CC1([N+](=O)[O-])OCCO1 251.3, N-H in N (ammonia) 448.6
Formed: N-N in N[N+](=O)[O-] 215.4, C-H in CC1OCCO1 390.8
ΔH = 699.9 - 606.2 = 93.7 kJ/mol